Heats of reaction, computed (gas phase, 298.15 K, from a machine-learned potential, ±0.04 eV)

reaction: type, ΔH (eV)
- COCn1ccnc1 + chlorine (ClCl) -> COCn1cncc1Cl + hydrogen chloride (Cl): chlorination of the aromatic ring, -1.123
- COCn1ccnc1 + chlorine (ClCl) -> ClCOCn1ccnc1 + hydrogen chloride (Cl): chlorination of a saturated carbon, -1.381
- COCn1ccnc1 + chlorine (ClCl) -> COCn1cnc(Cl)c1 + hydrogen chloride (Cl): chlorination of the aromatic ring, -1.208
- COCn1ccnc1 + nitric acid (O[N+](=O)[O-]) -> COCn1cncc1[N+](=O)[O-] + water (O): nitration of the aromatic ring with nitric acid, -1.105
- COCn1ccnc1 + nitric acid (O[N+](=O)[O-]) -> COCn1cnc([N+](=O)[O-])c1 + water (O): nitration of the aromatic ring with nitric acid, -1.218
- COCn1ccnc1 + chlorine (ClCl) -> COC(Cl)n1ccnc1 + hydrogen chloride (Cl): chlorination of a saturated carbon, -1.259
- COCn1cncc1[Si](C)(C)CC(F)(F)F + nitric acid (O[N+](=O)[O-]) -> COCn1c([Si](C)(C)CC(F)(F)F)cnc1[N+](=O)[O-] + water (O): nitration of the aromatic ring with nitric acid, -1.001
- COCn1cncc1[Si](C)(C)CC(F)(F)F + chlorine (ClCl) -> COCn1cncc1[Si](C)(C)C(Cl)C(F)(F)F + hydrogen chloride (Cl): chlorination of a saturated carbon, -1.037
- COCn1cncc1[Si](C)(C)CC(F)(F)F + chlorine (ClCl) -> COCn1cnc(Cl)c1[Si](C)(C)CC(F)(F)F + hydrogen chloride (Cl): chlorination of the aromatic ring, -1.214
- COCn1cncc1[Si](C)(C)CC(F)(F)F + methane (C) -> CC[Si](C)(C)c1cncn1COC + fluoroform (FC(F)F): exchange of groups with methane, 0.510
- COCn1cncc1[Si](C)(C)CC(F)(F)F + nitric acid (O[N+](=O)[O-]) -> COCn1cnc([N+](=O)[O-])c1[Si](C)(C)CC(F)(F)F + water (O): nitration of the aromatic ring with nitric acid, -1.203
- COCn1cncc1[Si](C)(C)CC(F)(F)F + chlorine (ClCl) -> C[Si](C)(CC(F)(F)F)c1cncn1COCCl + hydrogen chloride (Cl): chlorination of a saturated carbon, -1.331
- COCn1cncc1[Si](C)(C)CC(F)(F)F + chlorine (ClCl) -> COCn1c([Si](C)(C)CC(F)(F)F)cnc1Cl + hydrogen chloride (Cl): chlorination of the aromatic ring, -1.205
- COCn1cncc1[Si](C)(C)CC(F)(F)F + methane (C) -> CC(F)(F)F + COCn1cncc1[Si](C)(C)C: exchange of groups with methane, 0.041
- CON(c1cnn(C)c1)C(O)C(F)(F)C(C)=O + chlorine (ClCl) -> CON(c1cnn(C)c1)C(O)(Cl)C(F)(F)C(C)=O + hydrogen chloride (Cl): chlorination of a saturated carbon, -1.255
- CON(c1cnn(C)c1)C(O)C(F)(F)C(C)=O + methane (C) -> ethane (CC) + CON(c1cnn(C)c1)C(O)C(F)(F)C=O: exchange of groups with methane, 0.471
- CON(c1cnn(C)c1)C(O)C(F)(F)C(C)=O + water (O) -> CON(c1cnn(C)c1)C(O)C(F)(F)C(C)(O)O: hydration of the carbonyl group, -0.362
- CON(c1cnn(C)c1)C(O)C(F)(F)C(C)=O + hydroxylamine (NO) -> CON(c1cnn(C)c1)C(O)C(F)(F)C(C)=NO + water (O): oxime formation, -0.421
- CON(c1cnn(C)c1)C(O)C(F)(F)C(C)=O + methanol (CO) -> CON(c1cnn(C)c1)C(O)C(F)(F)C(C)(O)OC: addition of methanol to the carbonyl group, -0.375
- CON(c1cnn(C)c1)C(O)C(F)(F)C(C)=O + methane (C) -> acetone (CC(C)=O) + CON(c1cnn(C)c1)C(O)C(F)F: exchange of groups with methane, 0.036
- CON=CC(C(=O)OC)(C(=O)OC)P(C)c1nc(O)n(C#N)n1 + methane (C) -> methyl formate (COC=O) + CON=CC(C)(C(=O)OC)P(C)c1nc(O)n(C#N)n1: exchange of groups with methane, 0.259
- CON=CC(C(=O)OC)(C(=O)OC)P(C)c1nc(O)n(C#N)n1 + chlorine (ClCl) -> CON=CC(C(=O)OC)(C(=O)OC)P(CCl)c1nc(O)n(C#N)n1 + hydrogen chloride (Cl): chlorination of a saturated carbon, -1.038
- CON=CC(C(=O)OC)(C(=O)OC)P(C)c1nc(O)n(C#N)n1 + water (O) -> CON=CC(C(=O)OC)(C(=O)OC)P(C)c1nc(O)n(C(N)=O)n1: addition of water to the C≡N bond, -1.860
- CON=CC(C(=O)OC)(C(=O)OC)P(C)c1nc(O)n(C#N)n1 + chlorine (ClCl) -> CON=CC(C(=O)OC)(C(=O)OCCl)P(C)c1nc(O)n(C#N)n1 + hydrogen chloride (Cl): chlorination of a saturated carbon, -1.061
- CON=CC(C(=O)OC)(C(=O)OC)P(C)c1nc(O)n(C#N)n1 + water (O) -> methanol (CO) + CON=CC(C(=O)O)(C(=O)OC)P(C)c1nc(O)n(C#N)n1: hydrolysis of the C(=O)-O bond, 0.387
- CON=CC(C(=O)OC)(C(=O)OC)P(C)c1nc(O)n(C#N)n1 + methane (C) -> CC=NOC + COC(=O)C(C(=O)OC)P(C)c1nc(O)n(C#N)n1: exchange of groups with methane, 0.074
- CON=CC(C(=O)OC)(C(=O)OC)P(C)c1nc(O)n(C#N)n1 + hydrogen ([H][H]) -> CONCC(C(=O)OC)(C(=O)OC)P(C)c1nc(O)n(C#N)n1: hydrogenation of the C=N bond, -0.745